Conformers, calculated (gas phase, atoms numbered as in the SMILES, hydrogens last, machine-learned potential, ±0.004 eV)

CP(C)CC(=O)OC(=O)C[SiH3]

| conformer | shape | energy above the lowest (eV) |
| --- | --- | --- |
| 1 | C1-P2-C4-C5 48°; P2-C4-C5-O6 85°; C4-C5-O7-C8 149°; C5-O7-C8-O9 -28°; O7-C8-C10-Si11 -162° | 0.000 |
| 2 | C1-P2-C4-C5 -51°; P2-C4-C5-O6 87°; C4-C5-O7-C8 171°; C5-O7-C8-O9 143°; O7-C8-C10-Si11 -152° | 0.028 |
| 3 | C1-P2-C4-C5 69°; P2-C4-C5-O6 -122°; C4-C5-O7-C8 39°; C5-O7-C8-O9 21°; O7-C8-C10-Si11 177° | 0.032 |
| 4 | C1-P2-C4-C5 -79°; P2-C4-C5-O6 85°; C4-C5-O7-C8 164°; C5-O7-C8-O9 136°; O7-C8-C10-Si11 -148° | 0.042 |
| 5 | C1-P2-C4-C5 -179°; P2-C4-C5-O6 86°; C4-C5-O7-C8 171°; C5-O7-C8-O9 119°; O7-C8-C10-Si11 175° | 0.055 |

CS(=O)(=O)CC(=O)OC(=O)CBr

| conformer | shape | energy above the lowest (eV) |
| --- | --- | --- |
| 1 | C1-S2-C5-C6 59°; S2-C5-C6-O7 -108°; C5-C6-O8-C9 32°; C6-O8-C9-O10 26°; O8-C9-C11-Br12 -166° | 0.000 |
| 2 | C1-S2-C5-C6 56°; S2-C5-C6-O7 -105°; C5-C6-O8-C9 -123°; C6-O8-C9-O10 8°; O8-C9-C11-Br12 68° | 0.005 |
| 3 | C1-S2-C5-C6 -86°; S2-C5-C6-O7 -105°; C5-C6-O8-C9 -166°; C6-O8-C9-O10 -114°; O8-C9-C11-Br12 78° | 0.008 |
| 4 | C1-S2-C5-C6 76°; S2-C5-C6-O7 -76°; C5-C6-O8-C9 -163°; C6-O8-C9-O10 -133°; O8-C9-C11-Br12 155° | 0.027 |
| 5 | C1-S2-C5-C6 -69°; S2-C5-C6-O7 58°; C5-C6-O8-C9 -165°; C6-O8-C9-O10 -142°; O8-C9-C11-Br12 44° | 0.045 |

CS(=O)(=O)CC(=O)OC(=O)CCF

| conformer | shape | energy above the lowest (eV) |
| --- | --- | --- |
| 1 | C1-S2-C5-C6 -58°; S2-C5-C6-O7 110°; C5-C6-O8-C9 114°; C6-O8-C9-O10 2°; O8-C9-C11-C12 -160° | 0.000 |
| 2 | C1-S2-C5-C6 58°; S2-C5-C6-O7 -109°; C5-C6-O8-C9 -117°; C6-O8-C9-O10 3°; O8-C9-C11-C12 -179° | 0.008 |
| 3 | C1-S2-C5-C6 -75°; S2-C5-C6-O7 79°; C5-C6-O8-C9 160°; C6-O8-C9-O10 142°; O8-C9-C11-C12 -160° | 0.017 |
| 4 | C1-S2-C5-C6 69°; S2-C5-C6-O7 -82°; C5-C6-O8-C9 51°; C6-O8-C9-O10 23°; O8-C9-C11-C12 68° | 0.023 |
| 5 | C1-S2-C5-C6 -75°; S2-C5-C6-O7 75°; C5-C6-O8-C9 167°; C6-O8-C9-O10 122°; O8-C9-C11-C12 133° | 0.025 |

CS(=O)(=O)CC(=O)OC(=O)Cc1ccco1

| conformer | shape | energy above the lowest (eV) |
| --- | --- | --- |
| 1 | C1-S2-C5-C6 58°; S2-C5-C6-O7 -108°; C5-C6-O8-C9 32°; C6-O8-C9-O10 26°; O8-C9-C11-C12 -168° | 0.000 |
| 2 | C1-S2-C5-C6 -68°; S2-C5-C6-O7 66°; C5-C6-O8-C9 -170°; C6-O8-C9-O10 -126°; O8-C9-C11-C12 45° | 0.070 |
| 3 | C1-S2-C5-C6 -66°; S2-C5-C6-O7 47°; C5-C6-O8-C9 -167°; C6-O8-C9-O10 -129°; O8-C9-C11-C12 46° | 0.074 |
| 4 | C1-S2-C5-C6 68°; S2-C5-C6-O7 -67°; C5-C6-O8-C9 48°; C6-O8-C9-O10 22°; O8-C9-C11-C12 82° | 0.074 |
| 5 | C1-S2-C5-C6 -74°; S2-C5-C6-O7 76°; C5-C6-O8-C9 165°; C6-O8-C9-O10 122°; O8-C9-C11-C12 137° | 0.094 |

C[S@@](=O)CC(=O)OC(=O)CB(O)O

| conformer | shape | energy above the lowest (eV) |
| --- | --- | --- |
| 1 | C1-S2-C4-C5 -66°; S2-C4-C5-O6 86°; C4-C5-O7-C8 177°; C5-O7-C8-O9 77°; O7-C8-C10-B11 77°; hydrogen bond O13-H···O3 1.77 Å | 0.000 |
| 2 | C1-S2-C4-C5 -70°; S2-C4-C5-O6 80°; C4-C5-O7-C8 168°; C5-O7-C8-O9 95°; O7-C8-C10-B11 86°; hydrogen bond O13-H···O3 1.83 Å | 0.090 |
| 3 | C1-S2-C4-C5 75°; S2-C4-C5-O6 -86°; C4-C5-O7-C8 162°; C5-O7-C8-O9 -30°; O7-C8-C10-B11 157°; hydrogen bond O12-H···O9 1.97 Å | 0.231 |

C[S@@](=O)CC(=O)OC(=O)CBr

| conformer | shape | energy above the lowest (eV) |
| --- | --- | --- |
| 1 | C1-S2-C4-C5 -50°; S2-C4-C5-O6 113°; C4-C5-O7-C8 -36°; C5-O7-C8-O9 -25°; O7-C8-C10-Br11 74° | 0.000 |
| 2 | C1-S2-C4-C5 -51°; S2-C4-C5-O6 110°; C4-C5-O7-C8 -34°; C5-O7-C8-O9 -25°; O7-C8-C10-Br11 166° | 0.004 |
| 3 | C1-S2-C4-C5 -75°; S2-C4-C5-O6 83°; C4-C5-O7-C8 164°; C5-O7-C8-O9 126°; O7-C8-C10-Br11 -166° | 0.067 |
| 4 | C1-S2-C4-C5 70°; S2-C4-C5-O6 -95°; C4-C5-O7-C8 -168°; C5-O7-C8-O9 -142°; O7-C8-C10-Br11 46° | 0.089 |
| 5 | C1-S2-C4-C5 70°; S2-C4-C5-O6 0°; C4-C5-O7-C8 163°; C5-O7-C8-O9 145°; O7-C8-C10-Br11 -44° | 0.117 |